Calculated vibrations (isolated molecules, harmonic):

FC(F)/C=C(/C1CC1)C(F)(F)F, C7H7F5:

Harmonic vibrations (cm^-1): 14, 39, 63, 99, 142, 173, 200, 286, 305, 375, 390, 458, 510, 518, 573, 586, 663, 698, 784, 803, 845, 882, 905, 950, 1029, 1059, 1090, 1093, 1120, 1134, 1150, 1171, 1185, 1204, 1217, 1230, 1268, 1371, 1384, 1432, 1436, 1475, 1518, 1740, 3154, 3159, 3164, 3175, 3186, 3242, 3254
Zero-point energy: 352 kJ/mol
Entropy at 298.15 K (vibrations below 60 cm^-1 counted as 60): 447.9 J/(mol K)
Rotational constants (GHz): 1.139, 0.705, 0.520

FC(F)/C=C(\S)C1CC1, C6H8F2S:

Harmonic vibrations (cm^-1): 32, 67, 97, 147, 199, 216, 251, 391, 404, 455, 513, 547, 596, 707, 793, 831, 850, 871, 936, 962, 1029, 1055, 1079, 1089, 1118, 1135, 1163, 1176, 1205, 1228, 1288, 1382, 1404, 1425, 1472, 1514, 1699, 2701, 3112, 3146, 3157, 3166, 3194, 3237, 3251
Zero-point energy: 337 kJ/mol
Entropy at 298.15 K (vibrations below 60 cm^-1 counted as 60): 410.5 J/(mol K)
Rotational constants (GHz): 1.957, 0.830, 0.660

F/C=C(\c1ccco1)C1CC1, C9H9FO:

Harmonic vibrations (cm^-1): 45, 64, 134, 150, 193, 225, 324, 361, 408, 529, 599, 608, 627, 702, 750, 789, 816, 831, 845, 883, 886, 901, 931, 949, 1038, 1052, 1057, 1084, 1106, 1126, 1136, 1180, 1192, 1203, 1228, 1260, 1280, 1361, 1418, 1423, 1472, 1516, 1536, 1618, 1706, 3149, 3156, 3164, 3236, 3244, 3250, 3263, 3288, 3294
Zero-point energy: 416 kJ/mol
Entropy at 298.15 K (vibrations below 60 cm^-1 counted as 60): 408.8 J/(mol K)
Rotational constants (GHz): 1.641, 0.930, 0.617

FC/C(=C\[SiH3])C1CC1, C6H11FSi:

Harmonic vibrations (cm^-1): 50, 74, 120, 158, 193, 208, 274, 320, 410, 474, 559, 632, 664, 780, 800, 828, 851, 877, 922, 948, 957, 975, 985, 1033, 1054, 1056, 1087, 1100, 1133, 1158, 1205, 1233, 1276, 1302, 1408, 1438, 1472, 1502, 1515, 1676, 2234, 2261, 2265, 3041, 3087, 3132, 3141, 3145, 3157, 3234, 3249
Zero-point energy: 399 kJ/mol
Entropy at 298.15 K (vibrations below 60 cm^-1 counted as 60): 402.7 J/(mol K)
Rotational constants (GHz): 2.795, 1.028, 0.803

FC/C(=C/c1ccc(F)cc1)C1CC1, C12H12F2:

Harmonic vibrations (cm^-1): 37, 55, 62, 105, 145, 179, 194, 241, 296, 318, 341, 403, 424, 451, 503, 526, 586, 640, 688, 721, 737, 789, 810, 830, 841, 852, 874, 888, 919, 952, 966, 984, 1008, 1034, 1036, 1051, 1084, 1091, 1114, 1145, 1179, 1205, 1220, 1238, 1258, 1267, 1276, 1317, 1331, 1356, 1407, 1434, 1454, 1480, 1511, 1525, 1551, 1634, 1656, 1695, 3051, 3117, 3141, 3143, 3160, 3180, 3184, 3201, 3217, 3218, 3230, 3252
Zero-point energy: 550 kJ/mol
Entropy at 298.15 K (vibrations below 60 cm^-1 counted as 60): 467.9 J/(mol K)
Rotational constants (GHz): 1.550, 0.320, 0.278

FC/C(=C\c1ccc(F)cc1)C1CC1, C12H12F2:

Harmonic vibrations (cm^-1): 46, 52, 65, 82, 113, 165, 182, 234, 304, 338, 381, 404, 425, 443, 474, 531, 573, 636, 658, 727, 767, 794, 814, 834, 836, 854, 866, 908, 938, 948, 967, 992, 1014, 1034, 1037, 1056, 1083, 1099, 1116, 1131, 1181, 1194, 1203, 1231, 1249, 1269, 1287, 1313, 1329, 1358, 1411, 1432, 1444, 1473, 1516, 1522, 1551, 1634, 1656, 1701, 3066, 3128, 3139, 3149, 3151, 3155, 3183, 3202, 3217, 3217, 3236, 3249
Zero-point energy: 550 kJ/mol
Entropy at 298.15 K (vibrations below 60 cm^-1 counted as 60): 471.6 J/(mol K)
Rotational constants (GHz): 1.636, 0.324, 0.286